Tautomeric equilibria (computed, isolated molecules, 298.15 K, from a machine-learned potential, ±0.4 kcal/mol)

tautomer A                      tautomer B                      ΔH (A to B) (kcal/mol)  ΔG (A to B) (kcal/mol)  B at equilibrium (%)
CN(CO)C(=O)CC(N)=O              CN(CO)C(=O)CC(=N)O              12.9                    13.8                    <1
CN(CO)C(=O)CC(N)=O              CN(CO)C(O)=CC(N)=O              8.3                     8.4                     <1
CN(CO)C(=O)CC(N)=O              CN(CO)C(=O)C=C(N)O              8.3                     8.8                     <1
CN(CO)C(=O)CC(N)=O              CN(CO)C(O)=CC(=N)O              23.1                    23.9                    <1
CN(CO)C(=O)CCN                  CN(CO)C(O)=CCN                  19.3                    19.9                    <1
CN(CO)C(=O)CCc1ccccc1           CN(CO)C(O)=CCc1ccccc1           24.0                    24.1                    <1
CN(CO)C(=O)CCl                  CN(CO)C(O)=CCl                  19.5                    19.9                    <1
CN(CO)C(=O)CN                   CN(CO)C(O)=CN                   23.0                    23.6                    <1
CN(CO)C(=O)CN                   CN(CO)C(O)C=N                   19.9                    20.6                    <1
CN(CO)C(=O)CO                   CN(CO)C(O)=CO                   24.7                    24.8                    <1
CN(CO)C(=O)CO                   CN(CO)C(O)C=O                   16.7                    17.3                    <1
CN(CO)C(=O)CS                   CN(CO)C(O)C=S                   28.0                    28.4                    <1
CN(CO)C(=O)CS                   CN(CO)C(O)=CS                   17.3                    17.6                    <1
CN(CO)C(=O)Cc1ccc(C(F)(F)F)cc1  CN(CO)C(O)=Cc1ccc(C(F)(F)F)cc1  19.5                    20.3                    <1